Reaction enthalpies from bond strengths, calculated (isolated molecules, 298.15 K, bond dissociation enthalpies in kJ/mol, from a machine-learned potential, ±2 kJ/mol)

CN(C)CC(O)CS(C)(=O)=O + [H][H] -> O + CN(C)CCCS(C)(=O)=O: ΔH -65.1 kJ/mol
  broken: O-C in CN(C)CC(O)CS(C)(=O)=O 405.2, H-H in [H][H] 435.4
  formed: O-H in O 496.4, C-H in CN(C)CCCS(C)(=O)=O 409.3

CN(C)CC(O)C[N+](=O)[O-] + S -> CN(C)CS + O=[N+]([O-])CCO: ΔH 25.8 kJ/mol
  broken: C-C in CN(C)CC(O)C[N+](=O)[O-] 327.6, S-H in S 380.5
  formed: C-S in CN(C)CS 287.0, C-H in O=[N+]([O-])CCO 395.3